**Electron affinities of radicals (calculated, isolated molecules, 298.15 K, ±0.6 kcal/mol)**

radical: anion | electron affinity (kcal/mol)
O=C[C]1CC([N+](=O)[O-])CO1: O=C[C-]1CC([N+](=O)[O-])CO1 | 40.0
C=C[CH]C(=O)CC(=O)Oc1ccccc1: C=C[CH-]C(=O)CC(=O)Oc1ccccc1 | 51.8
O=C[CH]NS(=O)(=O)c1cccc([N+](=O)[O-])c1: O=C[CH-]NS(=O)(=O)c1cccc([N+](=O)[O-])c1 | 62.9
[O]c1cccc(C(=O)NCBr)c1: O=C(NCBr)c1cccc([O-])c1 | 64.9
C=CCC(=O)[CH]C(=O)Oc1ccccc1: C=CCC(=O)[CH-]C(=O)Oc1ccccc1 | 72.6
C#Cc1cc([O])cc(C#N)c1: C#Cc1cc([O-])cc(C#N)c1 | 73.6
[C]#Cc1cc(O)cc(C#N)c1: [C-]#Cc1cc(O)cc(C#N)c1 | 85.7
O=CC[N]S(=O)(=O)c1cccc([N+](=O)[O-])c1: O=CC[N-]S(=O)(=O)c1cccc([N+](=O)[O-])c1 | 93.1